Proton affinities, calculated (isolated molecules, 298.15 K, ±2 kJ/mol)

CC(=O)C(C)CC[N+](=O)[O-]:

ion formed	atom	proton affinity (kJ/mol)
CC(=[OH+])C(C)CC[N+](=O)[O-]	O	843.9

N#Cc1ccc(-c2ccc[nH]2)cc1:

ion formed	atom	proton affinity (kJ/mol)
[NH+]#Cc1ccc(-c2ccc[nH]2)cc1	N	842.1

C#Cc1ccc2ccc(S)nc2c1:

ion formed	atom	proton affinity (kJ/mol)
C#Cc1ccc2ccc(S)[nH+]c2c1	N	938.4
C#Cc1ccc2ccc([SH2+])nc2c1	S	786.9